Conformers, calculated (isolated molecules, atoms numbered as in the SMILES, hydrogens last, ±0.004 eV)

**O/N=C/n1ncnc1Cl**

| conformer | shape | energy above the lowest (eV) |
| --- | --- | --- |
| 1 | H10-O1-N2-C3 -180°; N2-C3-N4-N5 179° | 0.000 |
| 2 | H10-O1-N2-C3 180°; N2-C3-N4-N5 1° | 0.022 |

**O/N=C\n1ncnc1Cl**

| conformer | shape | energy above the lowest (eV) |
| --- | --- | --- |
| 1 | H10-O1-N2-C3 0°; N2-C3-N4-N5 0°; hydrogen bond O1-H···N5 1.81 Å | 0.000 |
| 2 | H10-O1-N2-C3 179°; N2-C3-N4-N5 -128° | 0.073 |
| 3 | H10-O1-N2-C3 -180°; N2-C3-N4-N5 0° | 0.122 |